Computed geometry (gas phase, Å, at the energy minimum)

24
C11H10ClNO
C -1.782 -0.948 0.022
H -1.598 3.627 -0.519
C 0.818 1.423 -1.409
C -1.049 0.277 -0.383
C 0.176 2.653 -1.245
H 0.524 -4.142 1.581
H 0.190 4.607 -1.800
H -2.687 1.523 0.193
C 0.214 0.253 -0.977
Cl -1.796 -3.650 0.263
C -0.999 -2.138 0.482
H 1.792 1.387 -1.879
N 0.804 3.833 -1.614
H 2.645 -3.785 2.748
H 2.507 -1.965 2.457
H 0.587 -1.052 1.253
C 0.176 -2.046 1.130
H 1.523 3.738 -2.310
C 2.091 -2.956 2.334
C -1.698 1.507 -0.242
H 0.721 -0.690 -1.132
O -2.997 -0.990 0.008
C -1.093 2.680 -0.652
C 0.929 -3.146 1.694
SMILES: C=C/C=C(\Cl)C(=O)c1ccc(N)cc1

15
C5H4F3NOS
C 0.116 -0.302 1.114
H 1.086 2.808 1.092
O -1.097 -0.681 -0.965
N 0.734 0.790 1.671
F 0.614 -1.942 -1.640
S 0.070 -1.861 1.887
H -1.080 -1.690 2.554
H 1.183 0.773 2.567
F 0.041 -0.257 -2.834
C -0.024 1.472 -0.302
C 0.656 1.860 0.829
F -1.267 -1.961 -2.689
C -0.426 -1.201 -2.014
H -0.255 2.080 -1.158
C -0.351 0.112 -0.113
SMILES: FC(F)(F)Oc1cc[nH]c1S

15
C6H5BrN2O
C -0.165 1.608 -0.869
C 0.007 -2.073 1.189
H 1.490 2.358 0.109
H 0.061 -3.009 1.727
H 0.832 1.022 1.677
C -0.093 0.305 -0.136
O -0.952 1.779 -1.779
N 0.501 -0.996 1.796
H 0.708 3.423 -0.990
C -0.629 -0.819 -0.758
C 0.448 0.165 1.139
N 0.681 2.585 -0.437
C -0.566 -2.021 -0.080
H -1.075 -0.731 -1.738
Br -1.248 -3.597 -0.851
SMILES: NC(=O)c1cncc(Br)c1